Isomers of C11H11NO5 (calculated, gas phase, 298.15 K, machine-learned potential, ±0.3 kcal/mol)

isomer: relative enthalpy (kcal/mol)
- COC(=O)CC(=O)O/N=C/Oc1ccccc1: 0.0
- COC(=O)CC(=O)O/N=C\Oc1ccccc1: 1.1